## Computed conformers (gas phase, atoms numbered as in the SMILES, hydrogens last, ±0.1 kcal/mol)

### NN/C(=N/c1ccnnc1)[C@@H]1c2nnsc2O[C@H]2CCNCC[C@@H]21

conformer: shape, energy above the lowest (kcal/mol)
1: H25-N1-N2-C3 -85°; N1-N2-C3-N4 12°; C3-N4-C5-C6 70°; N2-C3-C11-C12 51°, 0.00
2: H25-N1-N2-C3 -84°; N1-N2-C3-N4 13°; C3-N4-C5-C6 66°; N2-C3-C11-C12 50°, 0.41
3: H25-N1-N2-C3 -85°; N1-N2-C3-N4 12°; C3-N4-C5-C6 -119°; N2-C3-C11-C12 51°, 0.68

### NN/C(=N/c1ccnnc1)[C@@H]1c2nnsc2O[C@H]2CCNCC[C@H]21

1: H25-N1-N2-C3 32°; N1-N2-C3-N4 13°; C3-N4-C5-C6 71°; N2-C3-C11-C12 49°, 0.00
2: H25-N1-N2-C3 32°; N1-N2-C3-N4 11°; C3-N4-C5-C6 80°; N2-C3-C11-C12 23°, 2.90
3: H25-N1-N2-C3 30°; N1-N2-C3-N4 12°; C3-N4-C5-C6 -114°; N2-C3-C11-C12 17°, 3.06
4: H25-N1-N2-C3 -81°; N1-N2-C3-N4 12°; C3-N4-C5-C6 -108°; N2-C3-C11-C12 20°, 4.25